A distorted molecule: calculated positions (Å), relaxed positions (Å), forces (eV/Å, ±0.009) and work on the way back, half of force times distance (eV); atoms in the order of the SMILES, hydrogens last

## CN(C)[C@@H]1O[C@@H]1[SiH3]

{"atoms": ["C", "N", "C", "C", "O", "C", "Si", "H", "H", "H", "H", "H", "H", "H", "H", "H", "H", "H"],
 "positions": [[1.031, 0.102, 1.459], [0.233, -0.556, 0.378], [0.043, -1.96, 0.701], [-1.032, 0.119, 0.235], [-1.768, -0.213, -0.903], [-1.16, 1.076, -0.816], [0.33, 1.303, -1.995], [2.017, -0.43, 1.481], [0.595, 0.053, 2.42], [1.204, 1.11, 1.14], [0.982, -2.476, 0.745], [-0.584, -2.411, -0.086], [-0.477, -2.106, 1.656], [-1.606, 0.276, 1.153], [-1.891, 1.86, -0.698], [0.582, 0.047, -2.756], [-0.019, 2.388, -2.988], [1.475, 1.762, -1.255]],
 "relaxed_positions": [[1.038, 0.086, 1.428], [0.237, -0.558, 0.398], [0.021, -1.965, 0.702], [-1.009, 0.125, 0.258], [-1.756, -0.225, -0.876], [-1.135, 1.099, -0.832], [0.32, 1.318, -1.999], [2.008, -0.403, 1.485], [0.564, 0.033, 2.42], [1.192, 1.134, 1.172], [0.98, -2.477, 0.726], [-0.595, -2.406, -0.077], [-0.474, -2.108, 1.673], [-1.607, 0.242, 1.166], [-1.863, 1.893, -0.701], [0.591, 0.071, -2.727], [-0.024, 2.383, -2.965], [1.512, 1.758, -1.249]],
 "forces": [[1.121, -1.279, -2.283], [0.26, 0.376, 0.903], [-1.129, -0.096, -0.472], [0.591, -0.62, 1.356], [-0.465, -0.92, 0.009], [0.799, 1.383, -1.565], [-1.14, -0.061, -0.618], [-0.82, 0.528, 0.086], [-0.74, -0.037, 1.144], [0.112, 0.637, 0.132], [0.51, -0.134, -0.052], [0.328, 0.095, 0.292], [0.009, 0.032, 0.104], [-0.099, -0.281, -0.075], [-0.071, 0.299, 0.063], [-0.005, 0.304, 0.261], [0.108, -0.376, 0.357], [0.63, 0.148, 0.355]],
 "work": [[0.05], [0.009], [0.012], [0.021], [0.003], [0.038], [0.006], [0.011], [0.012], [0.009], [0.0], [0.0], [0.001], [0.004], [0.004], [0.007], [0.005], [0.012]]}

Sum of the work: 0.205 eV. Energy above the relaxed shape: 0.204 eV